# Reaction thermochemistry (calculated, isolated molecules, 298.15 K, from a machine-learned potential, ±3 kJ/mol)

reaction	ΔH (kJ/mol)	Gibbs energy of reaction (kJ/mol)
C=C(C)C(=N)CCN + methane, C -> C=C(C)C(C)=N + ethylamine, CCN	10	1
Nc1cc(NO)ns1 + chlorine, ClCl -> Nc1snc(NO)c1Cl + hydrogen chloride, Cl	-114	-112
CSCCC(CCO)C(C)C -> CSCCC(CC=O)C(C)C + hydrogen, [H][H]	66	30
NC(O)Cc1ccncc1 -> NC=Cc1ccncc1 + water, O	38	-12
C=CC(C)CC(F)(F)F + hydrogen chloride, Cl -> CC(CCCl)CC(F)(F)F	-61	-15
NS(=O)(=O)c1ncc(N(Cc2cncnc2)C(F)(F)F)s1 + methane, C -> CN(c1cnc(S(N)(=O)=O)s1)C(F)(F)F + Cc1cncnc1	11	-4
Nc1[nH]ncc1B(O)O + chlorine, ClCl -> Nc1[nH]nc(Cl)c1B(O)O + hydrogen chloride, Cl	-142	-138
NC(O)n1nnc(O)n1 + chlorine, ClCl -> NC(O)(Cl)n1nnc(O)n1 + hydrogen chloride, Cl	-124	-120